**Conformers (computed, isolated molecules, atoms numbered as in the SMILES, hydrogens last, ±0.1 kcal/mol)**

O=Cc1cccc2cncnc12

conformer	shape	relative energy (kcal/mol)
1	O1-C2-C3-C4 1°	0.00
2	O1-C2-C3-C4 -180°	5.12

O=Cc1cccc2ncccc12

conformer	shape	relative energy (kcal/mol)
1	O1-C2-C3-C4 -179°	0.00
2	O1-C2-C3-C4 -1°	2.36

O=Cc1ccccc1C(=O)Oc1ccsn1

conformer	shape	relative energy (kcal/mol)
1	O1-C2-C3-C4 16°; C7-C8-C9-O10 -154°; C8-C9-O11-C12 -175°; C9-O11-C12-C13 -46°	0.00
2	O1-C2-C3-C4 -18°; C7-C8-C9-O10 155°; C8-C9-O11-C12 178°; C9-O11-C12-C13 -44°	0.09
3	O1-C2-C3-C4 21°; C7-C8-C9-O10 -158°; C8-C9-O11-C12 -177°; C9-O11-C12-C13 7°	0.37
4	O1-C2-C3-C4 167°; C7-C8-C9-O10 -64°; C8-C9-O11-C12 173°; C9-O11-C12-C13 -57°	0.65

O=Cc1ccccc1[C@H](CB(O)O)[C@@H]1CCCSC1

conformer	shape	relative energy (kcal/mol)
1	O1-C2-C3-C4 -2°; C7-C8-C9-C10 -118°; C8-C9-C10-B11 142°; C9-C10-B11-O12 -44°; C10-B11-O12-H28 0°; C9 on C14 equatorial	0.00
2	O1-C2-C3-C4 -7°; C7-C8-C9-C10 -118°; C8-C9-C10-B11 137°; C9-C10-B11-O12 118°; C10-B11-O12-H28 -180°; C9 on C14 axial	1.38